## Effects of one substituent, calculated (isolated molecules, 298.15 K, ±0.5 kcal/mol)

### Bond dissociation enthalpy

substituent: molecule, product, bond dissociation enthalpy (kcal/mol)
cyano: N#CCCCCON=O, N#CCC[CH]CON=O + [H], 100.4
ethyl: CCCCCCON=O, CCCC[CH]CON=O + [H], 99.7
acetamido: CC(=O)NCCCCON=O, CC(=O)NCC[CH]CON=O + [H], 100.1
bromo: O=NOCCCCBr, O=NOC[CH]CCBr + [H], 100.0
formyl: O=CCCCCON=O, O=CCC[CH]CON=O + [H], 100.1
methoxycarbonyl: COC(=O)CCCCON=O, COC(=O)CC[CH]CON=O + [H], 99.4
phenyl: O=NOCCCCc1ccccc1, O=NOC[CH]CCc1ccccc1 + [H], 100.0
H: CCCCON=O, CC[CH]CON=O + [H], 99.7

substituent: molecule | product | bond dissociation enthalpy (kcal/mol)
phenyl: CC(=O)CCc1ccccc1 | CC(=O)C[CH]c1ccccc1 + [H] | 88.4
propargyl: C#CCCCC(C)=O | C#CC[CH]CC(C)=O + [H] | 100.5
hydroxy: CC(=O)CCO | CC(=O)C[CH]O + [H] | 94.6
H: 2-butanone, CCC(C)=O | [CH2]CC(C)=O + [H] | 101.7
cyclopropyl: CC(=O)CCC1CC1 | CC(=O)C[CH]C1CC1 + [H] | 97.1
silyl: CC(=O)CC[SiH3] | CC(=O)C[CH][SiH3] + [H] | 97.9
carboxymethyl: CC(=O)CCCC(=O)O | CC(=O)C[CH]CC(=O)O + [H] | 100.1
bromo: CC(=O)CCBr | CC(=O)C[CH]Br + [H] | 99.2

### Proton affinity

substituent: molecule, product, proton affinity (kcal/mol)
difluoromethyl: FC(F)C(=S)CCl, FC(F)C(=[SH+])CCl, 182.9
4-nitrophenyl: O=[N+]([O-])c1ccc(C(=S)CCl)cc1, O=[N+]([O-])c1ccc(C(=[SH+])CCl)cc1, 193.5
mercapto: S=C(S)CCl, SC(=[SH+])CCl, 195.3
4-chlorophenyl: S=C(CCl)c1ccc(Cl)cc1, [SH+]=C(CCl)c1ccc(Cl)cc1, 202.4
methoxy: COC(=S)CCl, COC(=[SH+])CCl, 199.1
phenyl: S=C(CCl)c1ccccc1, [SH+]=C(CCl)c1ccccc1, 205.9
H: S=CCCl, [SH+]=CCCl, 185.4
hydroxy: OC(=S)CCl, OC(=[SH+])CCl, 193.7